**Reaction thermochemistry, computed (gas phase, 298.15 K, from a machine-learned potential, ±0.5 kcal/mol)**

| reaction | type | heat of reaction (kcal/mol) |
| --- | --- | --- |
| CC(O)(O)C1CC1 ⇌ CC(O)=C1CC1 + water, O | loss of water | 26.1 |
| CC(O)(O)C1CC1 + chlorine, ClCl ⇌ CC(O)(O)C1CC1Cl + hydrogen chloride, Cl | chlorination of a saturated carbon | -28.4 |